Bond dissociation enthalpies (calculated, isolated molecules, 298.15 K, from a machine-learned potential, ±0.5 kcal/mol)

C#CC(N)C(=O)NCN:

bond: radicals formed | bond dissociation enthalpy (kcal/mol)
C-C: C#C[CH]N + NCN[C]=O | 69.4
C-N: C#C[CH]C(=O)NCN + amino radical, [NH2] | 70.8
C-H: C#C[C](N)C(=O)NCN + hydrogen atom, [H] | 71.5
C-N: C#CC(N)C(=O)N[CH2] + amino radical, [NH2] | 82.9
C-H: C#CC(N)C(=O)N[CH]N + hydrogen atom, [H] | 93.6
C-N: C#CC(N)C([NH])=O + [CH2]N | 94.3
C-N: C#CC(N)[C]=O + [NH]CN | 99.4
N-H: C#CC([NH])C(=O)NCN + hydrogen atom, [H] | 101.0
N-H: C#CC(N)C(=O)NC[NH] + hydrogen atom, [H] | 103.1
N-H: C#CC(N)C(=O)[N]CN + hydrogen atom, [H] | 109.1
C-C: [C]#C + N[CH]C(=O)NCN | 109.1
C-H: [C]#CC(N)C(=O)NCN + hydrogen atom, [H] | 133.2

C#CC(N)C(=O)NCNC(C)=O:

C-C: C#C[CH]N + CC(=O)NCN[C]=O | 69.7
C-N: C#C[CH]C(=O)NCNC(C)=O + amino radical, [NH2] | 70.3
C-H: C#C[C](N)C(=O)NCNC(C)=O + hydrogen atom, [H] | 71.1
C-C: C#CC(N)C(=O)NCN[C]=O + methyl radical, [CH3] | 89.2
C-H: C#CC(N)C(=O)N[CH]NC(C)=O + hydrogen atom, [H] | 90.7
C-N: C#CC(N)C(=O)N[CH2] + CC([NH])=O | 92.8
C-N: C#CC(N)C([NH])=O + [CH2]NC(C)=O | 95.1
C-H: C#CC(N)C(=O)NCNC([CH2])=O + hydrogen atom, [H] | 98.3
C-N: C#CC(N)C(=O)NC[NH] + acetyl radical, C[C]=O | 99.4
C-N: C#CC(N)[C]=O + CC(=O)NC[NH] | 101.0
N-H: C#CC([NH])C(=O)NCNC(C)=O + hydrogen atom, [H] | 101.7
C-C: [C]#C + CC(=O)NCNC(=O)[CH]N | 107.3
N-H: C#CC(N)C(=O)NC[N]C(C)=O + hydrogen atom, [H] | 108.6
N-H: C#CC(N)C(=O)[N]CNC(C)=O + hydrogen atom, [H] | 112.1
C-H: [C]#CC(N)C(=O)NCNC(C)=O + hydrogen atom, [H] | 133.2

C#CC(N)C(=O)NCOC:

C-C: C#C[CH]N + COCN[C]=O | 69.1
C-N: C#C[CH]C(=O)NCOC + amino radical, [NH2] | 70.7
C-H: C#C[C](N)C(=O)NCOC + hydrogen atom, [H] | 71.2
C-O: C#CC(N)C(=O)N[CH2] + methoxy radical, C[O] | 82.4
C-O: C#CC(N)C(=O)NC[O] + methyl radical, [CH3] | 84.7
C-H: C#CC(N)C(=O)N[CH]OC + hydrogen atom, [H] | 94.5
C-H: C#CC(N)C(=O)NCO[CH2] + hydrogen atom, [H] | 97.2
C-N: C#CC(N)C([NH])=O + [CH2]OC | 97.9
C-N: C#CC(N)[C]=O + COC[NH] | 99.5
N-H: C#CC([NH])C(=O)NCOC + hydrogen atom, [H] | 101.6
N-H: C#CC(N)C(=O)[N]COC + hydrogen atom, [H] | 109.6
C-C: [C]#C + COCNC(=O)[CH]N | 111.3
C-H: [C]#CC(N)C(=O)NCOC + hydrogen atom, [H] | 133.5

C#CC(N)C(=O)NCS:

C-S: C#CC(N)C(=O)N[CH2] + sulfanyl radical, [SH] | 68.7
C-C: C#C[CH]N + O=[C]NCS | 70.3
C-N: C#C[CH]C(=O)NCS + amino radical, [NH2] | 70.6
C-H: C#C[C](N)C(=O)NCS + hydrogen atom, [H] | 71.2
S-H: C#CC(N)C(=O)NC[S] + hydrogen atom, [H] | 88.4
C-H: C#CC(N)C(=O)N[CH]S + hydrogen atom, [H] | 91.9
C-N: C#CC(N)C([NH])=O + [CH2]S | 92.1
C-N: C#CC(N)[C]=O + [NH]CS | 98.8
N-H: C#CC([NH])C(=O)NCS + hydrogen atom, [H] | 101.7
C-C: [C]#C + N[CH]C(=O)NCS | 108.1
N-H: C#CC(N)C(=O)[N]CS + hydrogen atom, [H] | 110.1
C-H: [C]#CC(N)C(=O)NCS + hydrogen atom, [H] | 133.4

C#CC(N)C(=O)NC[N+](=O)[O-]:

C-N: C#CC(N)C(=O)N[CH2] + O=[N+][O-] | 55.4
C-N: C#C[CH]C(=O)NC[N+](=O)[O-] + amino radical, [NH2] | 71.1
C-H: C#C[C](N)C(=O)NC[N+](=O)[O-] + hydrogen atom, [H] | 71.2
C-C: C#C[CH]N + O=[C]NC[N+](=O)[O-] | 72.1
C-H: C#CC(N)C(=O)N[CH][N+](=O)[O-] + hydrogen atom, [H] | 88.7
C-N: C#CC(N)[C]=O + [NH]C[N+](=O)[O-] | 98.5
C-N: C#CC(N)C([NH])=O + [CH2][N+](=O)[O-] | 98.8
N-H: C#CC([NH])C(=O)NC[N+](=O)[O-] + hydrogen atom, [H] | 102.2
C-C: [C]#C + N[CH]C(=O)NC[N+](=O)[O-] | 103.6
N-H: C#CC(N)C(=O)[N]C[N+](=O)[O-] + hydrogen atom, [H] | 113.0
C-H: [C]#CC(N)C(=O)NC[N+](=O)[O-] + hydrogen atom, [H] | 133.8

C#CC(N)C(=O)NCc1ccccc1:

C-C: C#C[CH]N + O=[C]NCc1ccccc1 | 69.4
C-N: C#C[CH]C(=O)NCc1ccccc1 + amino radical, [NH2] | 70.7
C-H: C#C[C](N)C(=O)NCc1ccccc1 + hydrogen atom, [H] | 71.4
C-H: C#CC(N)C(=O)N[CH]c1ccccc1 + hydrogen atom, [H] | 82.0
C-N: C#CC(N)C([NH])=O + benzyl radical, [CH2]c1ccccc1 | 85.3
C-C: C#CC(N)C(=O)N[CH2] + phenyl radical, [c]1ccccc1 | 95.9
C-N: C#CC(N)[C]=O + [NH]Cc1ccccc1 | 99.4
N-H: C#CC([NH])C(=O)NCc1ccccc1 + hydrogen atom, [H] | 101.4
N-H: C#CC(N)C(=O)[N]Cc1ccccc1 + hydrogen atom, [H] | 108.7
C-C: [C]#C + N[CH]C(=O)NCc1ccccc1 | 109.1
C-H: C#CC(N)C(=O)NCc1[c]cccc1 + hydrogen atom, [H] | 112.4
C-H: C#CC(N)C(=O)NCc1c[c]ccc1 + hydrogen atom, [H] | 112.5
C-H: C#CC(N)C(=O)NCc1cc[c]cc1 + hydrogen atom, [H] | 112.7
C-H: [C]#CC(N)C(=O)NCc1ccccc1 + hydrogen atom, [H] | 133.2

C#CCC(N)C(=O)NC:

C-C: C#C[CH2] + CNC(=O)[CH]N | 64.0
C-C: C#CC[CH]N + CN[C]=O | 83.3
C-N: C#CC[CH]C(=O)NC + amino radical, [NH2] | 84.7
C-H: C#CC[C](N)C(=O)NC + hydrogen atom, [H] | 86.2
C-H: C#C[CH]C(N)C(=O)NC + hydrogen atom, [H] | 90.0
C-H: C#CCC(N)C(=O)N[CH2] + hydrogen atom, [H] | 93.2
C-N: C#CCC(N)C([NH])=O + methyl radical, [CH3] | 96.8
C-N: C#CCC(N)[C]=O + C[NH] | 98.9
N-H: C#CCC([NH])C(=O)NC + hydrogen atom, [H] | 100.3
N-H: C#CCC(N)C(=O)[N]C + hydrogen atom, [H] | 108.4
C-C: [C]#C + [CH2]C(N)C(=O)NC | 126.5
C-H: [C]#CCC(N)C(=O)NC + hydrogen atom, [H] | 132.6

C#CCNC(=O)C(N)C#C:

C-C: C#CCN[C]=O + C#C[CH]N | 69.5
C-N: C#C[CH]C(=O)NCC#C + amino radical, [NH2] | 70.7
C-H: C#CCNC(=O)[C](N)C#C + hydrogen atom, [H] | 71.6
C-H: C#C[CH]NC(=O)C(N)C#C + hydrogen atom, [H] | 82.1
C-N: C#C[CH2] + C#CC(N)C([NH])=O | 84.1
C-N: C#CC[NH] + C#CC(N)[C]=O | 98.8
N-H: C#CCNC(=O)C([NH])C#C + hydrogen atom, [H] | 101.2
C-C: C#CCNC(=O)[CH]N + [C]#C | 106.9
N-H: C#CC[N]C(=O)C(N)C#C + hydrogen atom, [H] | 109.5
C-C: [C]#C + C#CC(N)C(=O)N[CH2] | 115.9
C-H: [C]#CC(N)C(=O)NCC#C + hydrogen atom, [H] | 133.5
C-H: [C]#CCNC(=O)C(N)C#C + hydrogen atom, [H] | 133.7